**Calculated conformers (isolated molecules, atoms numbered as in the SMILES, hydrogens last, machine-learned potential, ±0.004 eV)**

**CP(C)c1ccc2c(c1)O[C@]1(CN)[C@H](F)CCC[C@]1(C)C2**

conformer	shape	relative energy (eV)
1	C1-P2-C4-C5 168°; O10-C11-C12-N13 -36°; C11-C12-N13-H33 -53°; O10 on C11 axial; C12 on C11 equatorial; F15 on C14 equatorial; C20 on C19 axial; C21 on C19 equatorial	0.000
2	C1-P2-C4-C5 -128°; O10-C11-C12-N13 -156°; C11-C12-N13-H33 81°; O10 on C11 axial; C12 on C11 equatorial; F15 on C14 equatorial; C20 on C19 axial; C21 on C19 equatorial	0.016
3	C1-P2-C4-C5 -127°; O10-C11-C12-N13 -65°; C11-C12-N13-H33 63°; O10 on C11 equatorial; C12 on C11 axial; F15 on C14 axial; C20 on C19 equatorial; C21 on C19 axial	0.045
4	C1-P2-C4-C5 -10°; O10-C11-C12-N13 -65°; C11-C12-N13-H33 62°; O10 on C11 equatorial; C12 on C11 axial; F15 on C14 axial; C20 on C19 equatorial; C21 on C19 axial	0.054
5	C1-P2-C4-C5 -179°; O10-C11-C12-N13 66°; C11-C12-N13-H33 180°; O10 on C11 axial; C12 on C11 equatorial; F15 on C14 equatorial; C20 on C19 axial; C21 on C19 equatorial	0.070

**CP(C)c1ccc2c(c1)O[C@]1(CN)[C@@H](F)CCC[C@@]1(C)C2**

conformer	shape	relative energy (eV)
1	C1-P2-C4-C5 -46°; O10-C11-C12-N13 -38°; C11-C12-N13-H33 64°; O10 on C11 equatorial; C12 on C11 axial; F15 on C14 equatorial; C20 on C19 axial; C21 on C19 equatorial	0.000
2	C1-P2-C4-C5 -78°; O10-C11-C12-N13 -174°; C11-C12-N13-H33 -157°; O10 on C11 equatorial; C12 on C11 axial; F15 on C14 equatorial; C20 on C19 axial; C21 on C19 equatorial	0.095
3	C1-P2-C4-C5 -5°; O10-C11-C12-N13 -176°; C11-C12-N13-H33 -156°; O10 on C11 equatorial; C12 on C11 axial; F15 on C14 equatorial; C20 on C19 axial; C21 on C19 equatorial	0.105
4	C1-P2-C4-C5 70°; O10-C11-C12-N13 -76°; C11-C12-N13-H33 41°; O10 on C11 equatorial; C12 on C11 axial; F15 on C14 equatorial; C20 on C19 axial; C21 on C19 equatorial	0.127
5	C1-P2-C4-C5 -23°; O10-C11-C12-N13 177°; C11-C12-N13-H33 -93°; O10 on C11 equatorial; C12 on C11 axial; F15 on C14 equatorial; C20 on C19 axial; C21 on C19 equatorial	0.128